Relaxed molecules: computed positions (Å); atoms in the order of the SMILES, hydrogens last

**N#CCCCCC(=O)O**

Double bond: C7=O8
Triple bond: N1#C2

N1: at (-0.027, 2.596, -2.451)
C2: at (0.312, 2.240, -1.404)
C3: at (0.737, 1.741, -0.095)
C4: at (1.301, 0.320, -0.177)
C5: at (0.360, -0.687, -0.833)
C6: at (-0.984, -0.839, -0.139)
C7: at (-0.876, -1.426, 1.242)
O8: at (0.110, -1.922, 1.724)
O9: at (-2.047, -1.354, 1.905)
H10: at (-0.122, 1.788, 0.574)
H11: at (1.487, 2.423, 0.304)
H12: at (1.544, -0.007, 0.834)
H13: at (2.234, 0.347, -0.741)
H14: at (0.180, -0.389, -1.867)
H15: at (0.857, -1.656, -0.857)
H16: at (-1.528, 0.104, -0.068)
H17: at (-1.634, -1.505, -0.709)
H18: at (-1.902, -1.779, 2.760)

**CC(=O)O[C@H](CO)CBr**

Double bond: C2=O3

C1: at (2.550, 1.007, 0.438)
C2: at (1.080, 0.774, 0.273)
O3: at (0.217, 1.535, 0.647)
O4: at (0.849, -0.386, -0.347)
C5: at (-0.504, -0.876, -0.487)
C6: at (-1.425, 0.046, -1.293)
O7: at (-2.186, 0.948, -0.531)
C8: at (-1.112, -1.235, 0.849)
Br9: at (-0.045, -2.565, 1.778)
H10: at (3.038, 0.958, -0.534)
H11: at (2.968, 0.218, 1.059)
H12: at (2.715, 1.975, 0.896)
H13: at (-0.348, -1.783, -1.068)
H14: at (-2.141, -0.589, -1.813)
H15: at (-0.819, 0.553, -2.051)
H16: at (-1.554, 1.472, -0.023)
H17: at (-2.095, -1.669, 0.701)
H18: at (-1.189, -0.381, 1.509)